## Calculated conformers (isolated molecules, atoms numbered as in the SMILES, hydrogens last, ±0.4 kJ/mol)

### O=C(CN1CCCOC1)[C@@]12CCN[C@@H]1N2

conformer: shape | ΔE (kJ/mol)
1: O1-C2-C3-N4 119°; C2-C3-N4-C5 -72°; O1-C2-C10-C11 161°; C3 on N4 equatorial; hydrogen bond N15-H···O1 2.28 Å | 0.00
2: O1-C2-C3-N4 128°; C2-C3-N4-C5 -70°; O1-C2-C10-C11 160°; C3 on N4 axial; hydrogen bond N15-H···O1 2.25 Å | 6.05
3: O1-C2-C3-N4 130°; C2-C3-N4-C5 -73°; O1-C2-C10-C11 158°; C3 on N4 equatorial; hydrogen bond N15-H···O1 2.26 Å | 7.31
4: O1-C2-C3-N4 -1°; C2-C3-N4-C5 -168°; O1-C2-C10-C11 165°; C3 on N4 equatorial; hydrogen bond N15-H···O1 2.25 Å | 11.22

### COC(=O)OCOC(C)=O

1: C1-O2-C3-O4 0°; O2-C3-O5-C6 176°; C3-O5-C6-O7 -82°; O5-C6-O7-C8 -84°; C6-O7-C8-C9 178° | 0.00
2: C1-O2-C3-O4 0°; O2-C3-O5-C6 -178°; C3-O5-C6-O7 81°; O5-C6-O7-C8 -179°; C6-O7-C8-C9 178° | 3.27
3: C1-O2-C3-O4 0°; O2-C3-O5-C6 178°; C3-O5-C6-O7 -178°; O5-C6-O7-C8 82°; C6-O7-C8-C9 -178° | 4.41
4: C1-O2-C3-O4 1°; O2-C3-O5-C6 177°; C3-O5-C6-O7 -81°; O5-C6-O7-C8 -178°; C6-O7-C8-C9 -179° | 4.71
5: C1-O2-C3-O4 0°; O2-C3-O5-C6 180°; C3-O5-C6-O7 -179°; O5-C6-O7-C8 -180°; C6-O7-C8-C9 180° | 11.46

### O/N=C/c1cc(O)c(B(O)O)c2nc[nH]c12

1: H17-O1-N2-C3 -179°; N2-C3-C4-C5 -180°; C5-C6-O7-H20 180°; C6-C8-B9-O10 0°; C8-B9-O10-H21 180°; hydrogen bond O7-H···O10 1.88 Å; hydrogen bond O11-H···N13 1.96 Å | 0.00
2: H17-O1-N2-C3 0°; N2-C3-C4-C5 180°; C5-C6-O7-H20 180°; C6-C8-B9-O10 0°; C8-B9-O10-H21 -180°; hydrogen bond O7-H···O10 1.88 Å; hydrogen bond O11-H···N13 1.95 Å | 16.56
3: H17-O1-N2-C3 180°; N2-C3-C4-C5 -3°; C5-C6-O7-H20 -180°; C6-C8-B9-O10 -180°; C8-B9-O10-H21 0°; hydrogen bond O7-H···O11 1.88 Å; hydrogen bond O10-H···N13 1.96 Å | 24.99

### O/N=C\c1cc(O)c(B(O)O)c2nc[nH]c12

1: H17-O1-N2-C3 -174°; N2-C3-C4-C5 157°; C5-C6-O7-H20 179°; C6-C8-B9-O10 -1°; C8-B9-O10-H21 180°; hydrogen bond O7-H···O10 1.88 Å; hydrogen bond O11-H···N13 1.94 Å; hydrogen bond N15-H···O1 2.00 Å | 0.00
2: H17-O1-N2-C3 178°; N2-C3-C4-C5 11°; C5-C6-O7-H20 180°; C6-C8-B9-O10 0°; C8-B9-O10-H21 -180°; hydrogen bond O7-H···O10 1.88 Å; hydrogen bond O11-H···N13 1.96 Å | 16.74
3: H17-O1-N2-C3 -21°; N2-C3-C4-C5 141°; C5-C6-O7-H20 180°; C6-C8-B9-O10 179°; C8-B9-O10-H21 0°; hydrogen bond O7-H···O11 1.87 Å; hydrogen bond O10-H···N13 1.96 Å | 23.15

### CC#C[C@@](O)(/C=N\O)c1nnc(C)nc1C

1: C3-C4-O5-H20 -111°; C3-C4-C6-N7 163°; C6-N7-O8-H22 178°; C3-C4-C9-N10 111°; hydrogen bond O5-H···N10 1.90 Å | 0.00
2: C3-C4-O5-H20 67°; C3-C4-C6-N7 -72°; C6-N7-O8-H22 -179°; C3-C4-C9-N10 -108°; hydrogen bond O5-H···O8 1.93 Å | 1.20
3: C3-C4-O5-H20 -162°; C3-C4-C6-N7 73°; C6-N7-O8-H22 178°; C3-C4-C9-N10 162°; hydrogen bond O5-H···N10 2.04 Å | 7.35
4: C3-C4-O5-H20 -108°; C3-C4-C6-N7 8°; C6-N7-O8-H22 -177°; C3-C4-C9-N10 113°; hydrogen bond O5-H···N10 1.90 Å | 9.89
5: C3-C4-O5-H20 -47°; C3-C4-C6-N7 75°; C6-N7-O8-H22 -179°; C3-C4-C9-N10 11° | 10.58

### CC(C)c1cccnc1Br

1: C1-C2-C4-C5 -96° | 0.00
2: C1-C2-C4-C5 116° | 9.69